**Bond dissociation enthalpies (calculated, gas phase, 298.15 K, ±0.5 kcal/mol)**

O=CC=CC=C[SiH3]

bond: radicals formed | bond dissociation enthalpy (kcal/mol)
C-C: formyl radical ([CH]=O) + [CH]=CC=C[SiH3] | 98.4
C-C: [CH]=CC=O + [CH]=C[SiH3] | 115.5
C-Si: [CH]=CC=CC=O + [SiH3] | 98.1
C-H: O=[C]C=CC=C[SiH3] + hydrogen atom ([H]) | 90.5
C-H: O=C[C]=CC=C[SiH3] + hydrogen atom ([H]) | 113.4
C-H: O=CC=[C]C=C[SiH3] + hydrogen atom ([H]) | 101.8
C-H: O=CC=C[C]=C[SiH3] + hydrogen atom ([H]) | 95.7
C-H: O=CC=CC=[C][SiH3] + hydrogen atom ([H]) | 104.2
Si-H: O=CC=CC=C[SiH2] + hydrogen atom ([H]) | 89.1

CSC1CCN(S)CC1

C-S: methyl radical ([CH3]) + [S]C1CCN(S)CC1 | 73.8
C-S: C[S] + SN1CC[CH]CC1 | 72.7
N-S: CSC1CC[N]CC1 + sulfanyl radical ([SH]) | 63.4
C-H: [CH2]SC1CCN(S)CC1 + hydrogen atom ([H]) | 93.5
C-H: CS[C]1CCN(S)CC1 + hydrogen atom ([H]) | 92.6
C-H: CSC1[CH]CN(S)CC1 + hydrogen atom ([H]) | 100.7
C-H: CSC1C[CH]N(S)CC1 + hydrogen atom ([H]) | 93.7
S-H: CSC1CCN([S])CC1 + hydrogen atom ([H]) | 70.7

NCC(O)C(=O)OCC(F)(F)F

C-N: amino radical ([NH2]) + [CH2]C(O)C(=O)OCC(F)(F)F | 88.8
C-C: [CH2]N + O=C([CH]O)OCC(F)(F)F | 70.2
C-O: NC[CH]C(=O)OCC(F)(F)F + hydroxyl radical ([OH]) | 91.3
C-C: NC[CH]O + O=[C]OCC(F)(F)F | 89.9
C-O: NCC(O)[C]=O + [O]CC(F)(F)F | 100.9
C-O: NCC(O)C([O])=O + [CH2]C(F)(F)F | 88.0
C-C: [CH2]OC(=O)C(O)CN + F[C](F)F | 96.4
C-F: NCC(O)C(=O)OC[C](F)F + fluorine atom ([F]) | 126.7
N-H: [NH]CC(O)C(=O)OCC(F)(F)F + hydrogen atom ([H]) | 102.1
C-H: N[CH]C(O)C(=O)OCC(F)(F)F + hydrogen atom ([H]) | 92.9
C-H: NC[C](O)C(=O)OCC(F)(F)F + hydrogen atom ([H]) | 84.4
O-H: NCC([O])C(=O)OCC(F)(F)F + hydrogen atom ([H]) | 109.0
C-H: NCC(O)C(=O)O[CH]C(F)(F)F + hydrogen atom ([H]) | 100.2

C#CC(C)CCC(=O)O

C-C: [C]#C + C[CH]CCC(=O)O | 124.5
C-C: C#C[CH]CCC(=O)O + methyl radical ([CH3]) | 79.2
C-C: C#C[CH]C + [CH2]CC(=O)O | 78.6
C-C: C#CC([CH2])C + [CH2]C(=O)O | 88.3
C-C: C#CC(C)C[CH2] + O=[C]O | 93.9
C-O: C#CC(C)CC[C]=O + hydroxyl radical ([OH]) | 109.7
C-H: [C]#CC(C)CCC(=O)O + hydrogen atom ([H]) | 133.0
C-H: C#C[C](C)CCC(=O)O + hydrogen atom ([H]) | 87.3
C-H: C#CC([CH2])CCC(=O)O + hydrogen atom ([H]) | 103.4
C-H: C#CC(C)[CH]CC(=O)O + hydrogen atom ([H]) | 101.2
C-H: C#CC(C)C[CH]C(=O)O + hydrogen atom ([H]) | 94.8
O-H: C#CC(C)CCC([O])=O + hydrogen atom ([H]) | 110.0

O=c1cc(OC(F)(F)F)[nH]c(=O)[nH]1

C-O: O=c1c[c][nH]c(=O)[nH]1 + [O]C(F)(F)F | 109.9
C-O: [O]c1cc(=O)[nH]c(=O)[nH]1 + F[C](F)F | 71.3
C-F: O=c1cc(O[C](F)F)[nH]c(=O)[nH]1 + fluorine atom ([F]) | 126.8
C-H: O=c1[c]c(OC(F)(F)F)[nH]c(=O)[nH]1 + hydrogen atom ([H]) | 121.0
N-H: O=C1C=C(OC(F)(F)F)[N]C(=O)N1 + hydrogen atom ([H]) | 96.4
N-H: O=C1C=C(OC(F)(F)F)NC(=O)[N]1 + hydrogen atom ([H]) | 122.5

CC(C)(C)C1CC(Br)C(=O)O1

C-C: methyl radical ([CH3]) + C[C](C)C1CC(Br)C(=O)O1 | 87.9
C-C: tert-butyl radical (C[C](C)C) + O=C1O[CH]CC1Br | 88.2
C-Br: CC(C)(C)C1C[CH]C(=O)O1 + bromine atom ([Br]) | 62.7
C-H: [CH2]C(C)(C)C1CC(Br)C(=O)O1 + hydrogen atom ([H]) | 102.5
C-H: CC(C)(C)[C]1CC(Br)C(=O)O1 + hydrogen atom ([H]) | 96.9
C-H: CC(C)(C)C1[CH]C(Br)C(=O)O1 + hydrogen atom ([H]) | 96.2
C-H: CC(C)(C)C1C[C](Br)C(=O)O1 + hydrogen atom ([H]) | 92.1